## Computed reaction enthalpies from bond strengths (isolated molecules, 298.15 K, bond dissociation enthalpies in kJ/mol, machine-learned potential, ±2 kJ/mol)

CCc1ccc(CO)o1 + ammonia, N → NCO + 2-ethylfuran, CCc1ccco1; broken C-C in CCc1ccc(CO)o1 451, N-H in ammonia, N 449; formed C-N in NCO 369, C-H in 2-ethylfuran, CCc1ccco1 500; ΔH 900 - 869 = 31 kJ/mol